Vibrations of Br[C@@H](CCC1CC1)[C@H]1CO1, C8H13BrO (computed, isolated molecules, harmonic)

Harmonic vibrations (cm^-1): 45, 70, 79, 93, 157, 172, 233, 297, 307, 365, 366, 455, 517, 650, 771, 799, 820, 835, 854, 882, 925, 947, 968, 976, 1046, 1059, 1081, 1096, 1111, 1126, 1142, 1148, 1162, 1187, 1205, 1212, 1228, 1255, 1268, 1285, 1328, 1354, 1400, 1433, 1460, 1474, 1479, 1494, 1520, 1535, 3022, 3033, 3073, 3078, 3116, 3123, 3138, 3142, 3144, 3148, 3214, 3225, 3239
Zero-point energy: 5.354 eV
Entropy at 298.15 K (vibrations below 60 cm^-1 counted as 60): 440.9 J/(mol K)
Rotational constants (GHz): 1.125, 0.641, 0.487